Calculated bond strengths (gas phase, 298.15 K, from a machine-learned potential, ±2 kJ/mol)

C=Cc1ccc2nc(C(N)=O)[nH]c2c1

bond,radicals formed,bond dissociation enthalpy (kJ/mol)
C-C,[CH]=C + NC(=O)c1nc2cc[c]cc2[nH]1,487
N-H,C=Cc1ccc2nc(C([NH])=O)[nH]c2c1 + [H],487
C-H,C=Cc1c[c]c2nc(C(N)=O)[nH]c2c1 + [H],479
C-H,C=Cc1[c]c2[nH]c(C(N)=O)nc2cc1 + [H],476
C-H,C=Cc1[c]cc2nc(C(N)=O)[nH]c2c1 + [H],471
C-H,[CH]=Cc1ccc2nc(C(N)=O)[nH]c2c1 + [H],465
C-C,C=Cc1ccc2n[c][nH]c2c1 + N[C]=O,462
C-N,C=Cc1ccc2nc([C]=O)[nH]c2c1 + [NH2],446
N-H,C=Cc1ccc2c(c1)[N]C(C(N)=O)=N2 + [H],433
C-H,C=[C]c1ccc2nc(C(N)=O)[nH]c2c1 + [H],430

C=Cc1ccc2nc(C)[nH]c2c1

bond,radicals formed,bond dissociation enthalpy (kJ/mol)
C-C,[CH]=C + Cc1nc2cc[c]cc2[nH]1,486
C-H,C=Cc1c[c]c2nc(C)[nH]c2c1 + [H],478
C-H,C=Cc1[c]c2[nH]c(C)nc2cc1 + [H],473
C-H,C=Cc1[c]cc2nc(C)[nH]c2c1 + [H],470
C-H,[CH]=Cc1ccc2nc(C)[nH]c2c1 + [H],464
C-C,C=Cc1ccc2n[c][nH]c2c1 + [CH3],460
C-H,C=[C]c1ccc2nc(C)[nH]c2c1 + [H],432
N-H,C=Cc1ccc2c(c1)[N]C(C)=N2 + [H],410
C-H,[CH2]c1nc2ccc(C=C)cc2[nH]1 + [H],376

C=Cc1ccc2nc(C3CC3)[nH]c2c1

bond,radicals formed,bond dissociation enthalpy (kJ/mol)
C-C,C=Cc1ccc2n[c][nH]c2c1 + [CH]1CC1,501
C-C,[CH]=C + [c]1ccc2nc(C3CC3)[nH]c2c1,486
C-H,C=Cc1c[c]c2nc(C3CC3)[nH]c2c1 + [H],479
C-H,C=Cc1[c]cc2nc(C3CC3)[nH]c2c1 + [H],474
C-H,C=Cc1[c]c2[nH]c(C3CC3)nc2cc1 + [H],473
C-H,[CH]=Cc1ccc2nc(C3CC3)[nH]c2c1 + [H],463
C-H,C=Cc1ccc2nc(C3[CH]C3)[nH]c2c1 + [H],456
C-H,C=[C]c1ccc2nc(C3CC3)[nH]c2c1 + [H],437
C-H,C=Cc1ccc2nc([C]3CC3)[nH]c2c1 + [H],418
N-H,C=Cc1ccc2c(c1)[N]C(C1CC1)=N2 + [H],392

C=Cc1ccc2nc(C=C)[nH]c2c1

bond,radicals formed,bond dissociation enthalpy (kJ/mol)
C-C,C=Cc1ccc2n[c][nH]c2c1 + [CH]=C,511
C-C,[CH]=C + C=Cc1nc2cc[c]cc2[nH]1,486
C-H,C=Cc1c[c]c2nc(C=C)[nH]c2c1 + [H],478
C-H,C=Cc1[c]c2[nH]c(C=C)nc2cc1 + [H],473
C-H,C=Cc1[c]cc2nc(C=C)[nH]c2c1 + [H],470
C-H,[CH]=Cc1ccc2nc(C=C)[nH]c2c1 + [H],463
C-H,[CH]=Cc1nc2ccc(C=C)cc2[nH]1 + [H],462
C-H,C=[C]c1nc2ccc(C=C)cc2[nH]1 + [H],445
C-H,C=[C]c1ccc2nc(C=C)[nH]c2c1 + [H],428
N-H,C=CC1=Nc2ccc(C=C)cc2[N]1 + [H],391

C=Cc1ccc2nc(CN)[nH]c2c1

bond,radicals formed,bond dissociation enthalpy (kJ/mol)
C-C,[CH]=C + NCc1nc2cc[c]cc2[nH]1,486
C-H,C=Cc1c[c]c2nc(CN)[nH]c2c1 + [H],478
C-H,C=Cc1[c]c2[nH]c(CN)nc2cc1 + [H],474
C-H,C=Cc1[c]cc2nc(CN)[nH]c2c1 + [H],470
C-H,[CH]=Cc1ccc2nc(CN)[nH]c2c1 + [H],464
C-C,C=Cc1ccc2n[c][nH]c2c1 + [CH2]N,433
C-H,C=[C]c1ccc2nc(CN)[nH]c2c1 + [H],432
N-H,C=Cc1ccc2nc(C[NH])[nH]c2c1 + [H],418
N-H,C=Cc1ccc2c(c1)[N]C(CN)=N2 + [H],406
C-H,C=Cc1ccc2nc([CH]N)[nH]c2c1 + [H],349
C-N,[CH2]c1nc2ccc(C=C)cc2[nH]1 + [NH2],314

C=Cc1ccc2nc(F)[nH]c2c1

bond,radicals formed,bond dissociation enthalpy (kJ/mol)
C-F,C=Cc1ccc2n[c][nH]c2c1 + [F],543
C-C,[CH]=C + Fc1nc2cc[c]cc2[nH]1,486
C-H,C=Cc1c[c]c2nc(F)[nH]c2c1 + [H],480
C-H,C=Cc1[c]c2[nH]c(F)nc2cc1 + [H],475
C-H,C=Cc1[c]cc2nc(F)[nH]c2c1 + [H],471
C-H,[CH]=Cc1ccc2nc(F)[nH]c2c1 + [H],463
C-H,C=[C]c1ccc2nc(F)[nH]c2c1 + [H],433
N-H,C=Cc1ccc2c(c1)[N]C(F)=N2 + [H],385

C=Cc1ccc2nc(N)[nH]c2c1

bond,radicals formed,bond dissociation enthalpy (kJ/mol)
C-C,[CH]=C + Nc1nc2cc[c]cc2[nH]1,487
C-H,C=Cc1c[c]c2nc(N)[nH]c2c1 + [H],478
C-H,C=Cc1[c]c2[nH]c(N)nc2cc1 + [H],473
C-H,C=Cc1[c]cc2nc(N)[nH]c2c1 + [H],471
C-H,[CH]=Cc1ccc2nc(N)[nH]c2c1 + [H],468
C-N,C=Cc1ccc2n[c][nH]c2c1 + [NH2],467
C-H,C=[C]c1ccc2nc(N)[nH]c2c1 + [H],431
N-H,C=Cc1ccc2nc([NH])[nH]c2c1 + [H],359
N-H,C=Cc1ccc2c(c1)[N]C(N)=N2 + [H],356

C=Cc1ccc2nc(NC(C)=O)[nH]c2c1

bond,radicals formed,bond dissociation enthalpy (kJ/mol)
C-N,C=Cc1ccc2n[c][nH]c2c1 + CC([NH])=O,508
C-C,[CH]=C + CC(=O)Nc1nc2cc[c]cc2[nH]1,487
C-H,C=Cc1c[c]c2nc(NC(C)=O)[nH]c2c1 + [H],478
C-H,C=Cc1[c]c2[nH]c(NC(C)=O)nc2cc1 + [H],475
C-H,C=Cc1[c]cc2nc(NC(C)=O)[nH]c2c1 + [H],470
C-H,[CH]=Cc1ccc2nc(NC(C)=O)[nH]c2c1 + [H],468
C-H,C=[C]c1ccc2nc(NC(C)=O)[nH]c2c1 + [H],432
C-H,[CH2]C(=O)Nc1nc2ccc(C=C)cc2[nH]1 + [H],409
N-H,C=Cc1ccc2nc([N]C(C)=O)[nH]c2c1 + [H],392
N-H,C=Cc1ccc2c(c1)[N]C(NC(C)=O)=N2 + [H],390
C-C,C=Cc1ccc2nc(N[C]=O)[nH]c2c1 + [CH3],383
C-N,C=Cc1ccc2nc([NH])[nH]c2c1 + C[C]=O,343